Molecules relaxed and distorted, calculated positions (Å). Atoms in the order of the SMILES, hydrogens last

# CS(=O)(=O)Cc1ccc(C(F)(F)F)cc1

Relaxed:
atom x y z
C1 -1.905 1.410 1.807
S2 -0.356 1.323 2.650
O3 -0.235 2.472 3.498
O4 -0.223 0.005 3.200
C5 0.859 1.502 1.348
C6 0.715 0.496 0.248
C7 0.291 0.901 -1.016
C8 0.128 -0.025 -2.040
C9 0.390 -1.367 -1.796
C10 0.158 -2.378 -2.879
F11 0.966 -3.435 -2.758
F12 0.354 -1.861 -4.096
F13 -1.099 -2.844 -2.853
C14 0.816 -1.785 -0.539
C15 0.981 -0.855 0.478
H16 -2.661 1.326 2.585
H17 -1.982 0.582 1.109
H18 -1.987 2.371 1.306
H19 0.777 2.525 0.985
H20 1.801 1.398 1.889
H21 0.092 1.947 -1.206
H22 -0.194 0.295 -3.019
H23 1.021 -2.829 -0.358
H24 1.296 -1.177 1.460

0.418 eV higher:
atom x y z
C1 -1.939 1.439 1.798
S2 -0.360 1.315 2.655
O3 -0.207 2.463 3.474
O4 -0.232 -0.001 3.211
C5 0.877 1.503 1.342
C6 0.701 0.459 0.264
C7 0.312 0.888 -1.020
C8 0.128 -0.031 -2.037
C9 0.371 -1.392 -1.806
C10 0.169 -2.393 -2.917
F11 1.000 -3.430 -2.704
F12 0.350 -1.868 -4.128
F13 -1.144 -2.848 -2.835
C14 0.818 -1.809 -0.562
C15 0.984 -0.844 0.519
H16 -2.628 1.333 2.586
H17 -1.993 0.598 1.112
H18 -1.956 2.374 1.310
H19 0.734 2.484 0.989
H20 1.781 1.376 1.876
H21 0.090 1.941 -1.173
H22 -0.191 0.282 -3.042
H23 1.040 -2.843 -0.356
H24 1.290 -1.156 1.484

# CS[C@@H]1COC(=O)[C@H]1CC#N

Relaxed:
atom x y z
C1 -2.226 2.031 -0.046
S2 -1.006 1.328 1.082
C3 -0.375 0.002 0.048
C4 -1.269 -1.230 -0.069
O5 -0.375 -2.311 -0.392
C6 0.880 -2.007 0.006
O7 1.809 -2.745 -0.124
C8 0.892 -0.615 0.624
C9 2.204 0.123 0.381
C10 2.353 0.507 -1.022
N11 2.413 0.814 -2.135
H12 -1.748 2.348 -0.970
H13 -3.025 1.325 -0.256
H14 -2.646 2.900 0.453
H15 -0.161 0.398 -0.947
H16 -1.764 -1.446 0.878
H17 -2.004 -1.165 -0.866
H18 0.771 -0.755 1.703
H19 3.033 -0.525 0.659
H20 2.245 1.024 0.989

5.047 eV higher:
atom x y z
C1 -2.164 2.023 -0.017
S2 -1.058 1.236 0.989
C3 -0.262 0.039 -0.034
C4 -1.349 -1.256 -0.099
O5 -0.483 -2.347 -0.407
C6 0.915 -2.080 -0.006
O7 1.782 -2.608 -0.090
C8 0.944 -0.733 0.634
C9 2.293 0.111 0.361
C10 2.329 0.492 -1.018
N11 2.556 0.753 -2.110
H12 -1.907 2.334 -1.067
H13 -3.074 1.409 -0.286
H14 -2.697 2.954 0.502
H15 -0.073 0.472 -0.942
H16 -1.710 -1.494 0.898
H17 -2.008 -0.982 -0.878
H18 0.709 -0.677 1.644
H19 2.857 -0.514 0.695
H20 2.235 1.065 0.950

# N#CCCOC(=S)C[SiH3]

5.235 eV higher:
atom x y z
N1 -0.788 -2.316 2.169
C2 -1.305 -1.206 1.857
C3 -1.566 0.001 1.388
C4 -0.791 1.043 1.447
O5 0.531 0.749 0.772
C6 0.403 1.090 -0.745
S7 -0.760 1.713 -1.564
C8 1.539 0.511 -1.232
Si9 1.180 -1.333 -1.925
H10 -2.163 -0.042 0.390
H11 -2.642 0.419 1.889
H12 -0.303 1.201 2.420
H13 -1.135 2.004 1.156
H14 2.475 0.469 -0.663
H15 1.920 0.994 -2.106
H16 0.961 -2.172 -0.621
H17 0.304 -1.359 -2.747
H18 2.522 -1.778 -2.294

Relaxed:
atom x y z
N1 -0.942 -2.262 2.209
C2 -1.324 -1.230 1.855
C3 -1.790 0.083 1.409
C4 -0.691 1.132 1.485
O5 0.430 0.753 0.684
C6 0.406 0.999 -0.632
S7 -0.800 1.759 -1.434
C8 1.615 0.426 -1.275
Si9 1.292 -1.363 -1.803
H10 -2.156 0.006 0.387
H11 -2.624 0.394 2.040
H12 -0.296 1.211 2.492
H13 -1.076 2.090 1.145
H14 2.451 0.433 -0.576
H15 1.865 0.999 -2.165
H16 0.868 -2.148 -0.631
H17 0.233 -1.373 -2.828
H18 2.540 -1.912 -2.363